# Conformers (computed, gas phase, atoms numbered as in the SMILES, hydrogens last, ±0.1 kcal/mol)

## CS[C@H]1C[C@H]1[S@@](C)=O

conformer: shape | relative energy (kcal/mol)
- 1: C1-S2-C3-C4 74°; C4-C5-S6-C7 152° | 0.00
- 2: C1-S2-C3-C4 -173°; C4-C5-S6-C7 155° | 1.11
- 3: C1-S2-C3-C4 -153°; C4-C5-S6-C7 15° | 1.61
- 4: C1-S2-C3-C4 76°; C4-C5-S6-C7 4° | 3.89

## CS[C@H]1C[C@H]1c1ccc(Cl)cc1

- 1: C1-S2-C3-C4 -144°; C4-C5-C6-C7 -165° | 0.00
- 2: C1-S2-C3-C4 79°; C4-C5-C6-C7 -38° | 1.36
- 3: C1-S2-C3-C4 78°; C4-C5-C6-C7 -32° | 1.39
- 4: C1-S2-C3-C4 -11°; C4-C5-C6-C7 -44° | 3.02

## CS[C@H]1C[C@@H]1c1ccc(F)cc1

- 1: C1-S2-C3-C4 -144°; C4-C5-C6-C7 -133° | 0.00
- 2: C1-S2-C3-C4 75°; C4-C5-C6-C7 -128° | 0.19
- 3: C1-S2-C3-C4 75°; C4-C5-C6-C7 -149° | 0.24

## C[Si](C)(C)[C@H]1C[C@@H]1C1CCC1

- 1: C1-Si2-C5-C6 87°; C6-C7-C8-C9 94° | 0.00
- 2: C1-Si2-C5-C6 -37°; C6-C7-C8-C9 -140° | 0.43
- 3: C1-Si2-C5-C6 -34°; C6-C7-C8-C9 -35° | 0.58